Computed bonds broken and formed (isolated molecules, 298.15 K, bond dissociation enthalpies in kcal/mol, from a machine-learned potential, ±0.5 kcal/mol):

C#CN1CCC(SC)CC1 + hydrogen, [H][H] -> acetylene, C#C + CSC1CCNCC1; broken C-N in C#CN1CCC(SC)CC1 114.8, H-H in hydrogen, [H][H] 104.1; formed C-H in acetylene, C#C 133.2, N-H in CSC1CCNCC1 95.0; ΔH 218.9 - 228.2 = -9.3 kcal/mol